# Computed geometry (isolated molecules, Å, at the energy minimum)

25
C11H12O2
H -2.127 2.012 -1.225
C 0.733 -1.928 2.734
H -0.097 -0.100 2.131
C 0.347 -1.874 4.176
C -0.762 0.589 -0.389
H -0.392 -2.649 4.382
H 1.013 0.695 -3.810
H -1.280 0.565 0.559
H 1.863 -0.783 -2.008
H -1.716 3.168 -3.349
H -0.362 2.697 -4.381
H 1.225 -2.108 4.787
H 1.278 -2.806 2.404
O 1.732 -1.980 0.123
O -0.242 -0.655 4.578
C 0.917 -1.127 0.431
C 0.461 -0.977 1.838
C -0.622 1.456 -2.646
C -1.249 1.405 -1.403
C 0.993 -0.162 -1.850
C 0.510 0.663 -2.852
H -1.844 1.749 -4.383
C 0.364 -0.206 -0.603
H 0.423 0.033 4.504
C -1.164 2.320 -3.749

Structure: Cc1ccc(C(=O)/C=C/CO)cc1

25
C11H11BrO2
H 2.651 3.594 -0.756
C -4.310 -0.939 -0.128
O -0.523 -2.684 0.073
H 1.397 1.212 -2.336
C 2.176 1.540 -0.363
H -2.291 -0.116 1.297
C 2.085 1.146 0.969
C -0.646 -1.505 0.848
H -0.218 -0.517 -1.637
C 3.134 2.617 -0.787
C 0.427 -0.049 -0.905
O -4.702 0.027 0.436
Br -5.519 -1.946 -1.306
H -2.777 -2.423 -0.670
H 3.999 2.654 -0.129
C -2.971 -1.545 -0.075
H 1.128 -0.134 2.403
C 1.337 0.923 -1.295
H 0.407 -2.915 0.039
C -2.044 -0.996 0.714
H 3.483 2.453 -1.805
H -0.476 -1.728 1.909
C 0.343 -0.438 0.432
H 2.732 1.604 1.706
C 1.179 0.165 1.364

Structure: Cc1ccc([C@H](O)/C=C/C(=O)Br)cc1

28
C12H12O4
H 2.776 -1.811 1.745
H 0.606 1.570 3.202
H -0.310 -1.208 -1.950
C -0.314 -0.719 0.876
H -2.353 1.071 -1.633
C 0.675 0.705 2.556
C -0.384 0.390 1.713
H 0.899 -2.373 0.247
C -1.448 -1.038 -0.073
H -2.339 -0.486 0.243
C -1.775 2.056 -4.061
O -1.718 -2.431 -0.142
O -1.284 2.317 -5.269
H 2.863 -0.317 4.449
C 2.959 0.241 3.517
H 3.918 -0.022 3.073
H 2.974 1.301 3.764
C -1.072 -0.614 -1.456
C 1.888 -1.191 1.741
H -1.786 -2.761 0.757
C -1.108 0.835 -3.407
C -1.583 0.455 -2.075
H -0.603 1.641 -5.432
O -0.232 0.269 -4.036
O -2.638 2.697 -3.531
C 0.835 -1.509 0.894
H -1.270 1.013 1.706
C 1.826 -0.081 2.584

Structure: Cc1ccc([C@H](O)/C=C/C(=O)C(=O)O)cc1

28
C12H12O4
H -2.939 2.060 0.960
O 1.173 2.838 -0.222
C -4.239 1.061 -1.104
C 0.277 1.750 -0.424
C 0.892 0.428 -0.014
C 1.592 0.325 1.189
H 3.711 -3.342 0.919
H -3.806 0.175 -2.671
H 2.578 -3.475 2.257
H -0.634 2.569 1.369
O -4.995 1.526 -0.298
C 1.320 -1.911 -0.425
C 2.149 -0.887 1.574
C 0.759 -0.700 -0.818
H 2.172 -4.165 0.684
H 2.689 -0.953 2.509
C -2.194 1.768 0.237
C 2.653 -3.324 1.182
C -2.707 1.102 -0.955
H 1.709 1.199 1.816
H 0.210 -0.629 -1.746
H 1.211 -2.780 -1.060
O -4.623 0.450 -2.222
C 2.022 -2.023 0.773
O -2.049 0.576 -1.839
H 1.999 2.619 -0.659
C -0.900 2.055 0.452
H -0.032 1.689 -1.467

Structure: Cc1ccc([C@H](O)/C=C\C(=O)C(=O)O)cc1

25
C11H11FO2
C 0.379 -1.269 -1.191
C -2.992 -0.584 -2.808
C 2.521 2.709 2.539
H 0.438 -1.937 2.169
O 2.595 3.353 3.533
H -3.643 -1.442 -2.642
C -0.661 -1.239 -2.115
F 2.988 3.214 1.372
C 1.944 0.710 1.231
C 1.963 1.363 2.395
C 1.372 -0.660 1.052
H 1.570 0.923 3.298
O 0.944 -1.135 2.316
H 2.349 1.172 0.340
H 2.170 -1.301 0.656
H -0.543 -1.735 -3.070
H -3.597 0.315 -2.709
C -0.942 0.031 0.334
H 1.299 -1.789 -1.431
H -1.049 0.531 1.287
C 0.247 -0.636 0.040
H -2.895 0.575 -0.350
C -1.978 0.052 -0.588
C -1.855 -0.583 -1.826
H -2.625 -0.639 -3.832

Structure: Cc1ccc([C@H](O)/C=C/C(=O)F)cc1